## Computed conformers (isolated molecules, atoms numbered as in the SMILES, hydrogens last, ±0.1 kcal/mol)

### CC(C)CNC(=O)[C@H](N)Cl

| conformer | shape | relative energy (kcal/mol) |
| --- | --- | --- |
| 1 | C1-C2-C4-N5 -176°; C2-C4-N5-C6 76°; C4-N5-C6-O7 10°; N5-C6-C8-N9 -157°; C6-C8-N9-H22 -40° | 0.00 |
| 2 | C1-C2-C4-N5 61°; C2-C4-N5-C6 96°; C4-N5-C6-O7 7°; N5-C6-C8-N9 -156°; C6-C8-N9-H22 -168° | 0.26 |
| 3 | C1-C2-C4-N5 -62°; C2-C4-N5-C6 -105°; C4-N5-C6-O7 6°; N5-C6-C8-N9 -155°; C6-C8-N9-H22 -41° | 0.93 |
| 4 | C1-C2-C4-N5 -65°; C2-C4-N5-C6 -169°; C4-N5-C6-O7 8°; N5-C6-C8-N9 -159°; C6-C8-N9-H22 -40° | 1.58 |
| 5 | C1-C2-C4-N5 -62°; C2-C4-N5-C6 -82°; C4-N5-C6-O7 0°; N5-C6-C8-N9 -18°; C6-C8-N9-H22 -74° | 2.38 |

### COC(=O)/C=C/[N+](=O)[O-]

| conformer | shape | relative energy (kcal/mol) |
| --- | --- | --- |
| 1 | C1-O2-C3-O4 0°; O2-C3-C5-C6 180°; C5-C6-N7-O8 -179° | 0.00 |
| 2 | C1-O2-C3-O4 0°; O2-C3-C5-C6 0°; C5-C6-N7-O8 -178° | 0.48 |

### COC(=O)/C=C\[N+](=O)[O-]

| conformer | shape | relative energy (kcal/mol) |
| --- | --- | --- |
| 1 | C1-O2-C3-O4 -6°; O2-C3-C5-C6 -81°; C5-C6-N7-O8 -8° | 0.00 |
| 2 | C1-O2-C3-O4 175°; O2-C3-C5-C6 95°; C5-C6-N7-O8 -9° | 6.36 |

### OCCC[C@H](Br)Cc1ccccc1

| conformer | shape | relative energy (kcal/mol) |
| --- | --- | --- |
| 1 | H14-O1-C2-C3 -180°; O1-C2-C3-C4 61°; C2-C3-C4-C5 -179°; C3-C4-C5-Br6 -66°; C4-C5-C7-C8 -67° | 0.00 |
| 2 | H14-O1-C2-C3 69°; O1-C2-C3-C4 -67°; C2-C3-C4-C5 179°; C3-C4-C5-Br6 62°; C4-C5-C7-C8 -63° | 0.58 |
| 3 | H14-O1-C2-C3 -57°; O1-C2-C3-C4 -59°; C2-C3-C4-C5 179°; C3-C4-C5-Br6 66°; C4-C5-C7-C8 -58° | 0.58 |
| 4 | H14-O1-C2-C3 -62°; O1-C2-C3-C4 -177°; C2-C3-C4-C5 -176°; C3-C4-C5-Br6 65°; C4-C5-C7-C8 -61° | 0.66 |
| 5 | H14-O1-C2-C3 179°; O1-C2-C3-C4 178°; C2-C3-C4-C5 -179°; C3-C4-C5-Br6 -67°; C4-C5-C7-C8 -66° | 0.74 |